Conformers, calculated (isolated molecules, atoms numbered as in the SMILES, hydrogens last, ±0.1 kcal/mol)

C=Cc1ccc(C=C)c(O[C@@]2(S)CC[C@@H](C#N)C2)c1:

conformer: shape | ΔE (kcal/mol)
1: C1-C2-C3-C4 -174°; C5-C6-C7-C8 28°; C6-C9-O10-C11 102°; C9-O10-C11-S12 81°; O10-C11-S12-H28 68° | 0.00
2: C1-C2-C3-C4 -3°; C5-C6-C7-C8 25°; C6-C9-O10-C11 109°; C9-O10-C11-S12 -48°; O10-C11-S12-H28 -63° | 0.13
3: C1-C2-C3-C4 9°; C5-C6-C7-C8 -10°; C6-C9-O10-C11 -108°; C9-O10-C11-S12 53°; O10-C11-S12-H28 -75° | 0.15
4: C1-C2-C3-C4 -10°; C5-C6-C7-C8 26°; C6-C9-O10-C11 100°; C9-O10-C11-S12 74°; O10-C11-S12-H28 -81° | 0.17
5: C1-C2-C3-C4 -9°; C5-C6-C7-C8 24°; C6-C9-O10-C11 101°; C9-O10-C11-S12 61°; O10-C11-S12-H28 -75° | 0.26

C=Cc1ccc(C=C)c(O[C@@]2(S)CC[C@H](C#N)C2)c1:

1: C1-C2-C3-C4 177°; C5-C6-C7-C8 -31°; C6-C9-O10-C11 -135°; C9-O10-C11-S12 -86°; O10-C11-S12-H28 -54° | 0.00
2: C1-C2-C3-C4 -3°; C5-C6-C7-C8 27°; C6-C9-O10-C11 132°; C9-O10-C11-S12 86°; O10-C11-S12-H28 58° | 0.45
3: C1-C2-C3-C4 -176°; C5-C6-C7-C8 33°; C6-C9-O10-C11 102°; C9-O10-C11-S12 68°; O10-C11-S12-H28 -79° | 1.31
4: C1-C2-C3-C4 174°; C5-C6-C7-C8 28°; C6-C9-O10-C11 159°; C9-O10-C11-S12 74°; O10-C11-S12-H28 56° | 1.68

C=Cc1ccc(/C=N/[C@@H]2CC[C@@H]3NCOC[C@@H]32)cc1F:

1: C1-C2-C3-C4 -16°; C5-C6-C7-N8 179°; C7-N8-C9-C10 -119°; C11 on C12 axial; C9 on C17 equatorial | 0.00
2: C1-C2-C3-C4 10°; C5-C6-C7-N8 -1°; C7-N8-C9-C10 -119°; C11 on C12 axial; C9 on C17 equatorial | 0.12
3: C1-C2-C3-C4 179°; C5-C6-C7-N8 180°; C7-N8-C9-C10 -120°; C11 on C12 axial; C9 on C17 equatorial | 0.29

C=Cc1ccc(/C=N/[C@@H]2CC[C@@H]3NCOC[C@H]32)cc1F:

1: C1-C2-C3-C4 15°; C5-C6-C7-N8 180°; C7-N8-C9-C10 -122°; C11 on C12 equatorial; C9 on C17 equatorial | 0.00
2: C1-C2-C3-C4 -2°; C5-C6-C7-N8 180°; C7-N8-C9-C10 -123°; C11 on C12 equatorial; C9 on C17 equatorial | 0.03
3: C1-C2-C3-C4 -15°; C5-C6-C7-N8 179°; C7-N8-C9-C10 -126°; C11 on C12 equatorial; C9 on C17 equatorial | 0.03
4: C1-C2-C3-C4 11°; C5-C6-C7-N8 0°; C7-N8-C9-C10 -122°; C11 on C12 equatorial; C9 on C17 equatorial | 0.14
5: C1-C2-C3-C4 178°; C5-C6-C7-N8 178°; C7-N8-C9-C10 -125°; C11 on C12 equatorial; C9 on C17 equatorial | 0.32

C=Cc1ccc(/C=N\[C@@H]2CC[C@@H]3NCOC[C@@H]32)cc1F:

1: C1-C2-C3-C4 8°; C5-C6-C7-N8 -139°; C7-N8-C9-C10 -110°; C11 on C12 axial; C9 on C17 equatorial | 0.00
2: C1-C2-C3-C4 16°; C5-C6-C7-N8 134°; C7-N8-C9-C10 -126°; C11 on C12 equatorial; C9 on C17 axial | 0.01
3: C1-C2-C3-C4 -8°; C5-C6-C7-N8 46°; C7-N8-C9-C10 -111°; C11 on C12 axial; C9 on C17 equatorial | 0.05
4: C1-C2-C3-C4 5°; C5-C6-C7-N8 -43°; C7-N8-C9-C10 -133°; C11 on C12 axial; C9 on C17 equatorial | 0.28
5: C1-C2-C3-C4 -180°; C5-C6-C7-N8 41°; C7-N8-C9-C10 -109°; C11 on C12 axial; C9 on C17 equatorial | 0.41

C=Cc1ccc(/C=N/O)c(C(=O)c2nn[nH]c2Br)c1O:

1: C1-C2-C3-C4 24°; C5-C6-C7-N8 143°; C7-N8-O9-H27 174°; C6-C10-C11-O12 151°; C10-C11-C13-N14 -18°; hydrogen bond O20-H···O12 1.76 Å | 0.00
2: C1-C2-C3-C4 -19°; C5-C6-C7-N8 144°; C7-N8-O9-H27 174°; C6-C10-C11-O12 151°; C10-C11-C13-N14 -17°; hydrogen bond O20-H···O12 1.76 Å | 0.12
3: C1-C2-C3-C4 23°; C5-C6-C7-N8 -23°; C7-N8-O9-H27 178°; C6-C10-C11-O12 152°; C10-C11-C13-N14 -23°; hydrogen bond O20-H···O12 1.73 Å | 1.39
4: C1-C2-C3-C4 23°; C5-C6-C7-N8 151°; C7-N8-O9-H27 -179°; C6-C10-C11-O12 148°; C10-C11-C13-N14 150°; hydrogen bond O20-H···O12 1.77 Å | 2.15